**Acidities of OCCC=CP, calculated (gas phase, 298.15 K, ±0.4 kcal/mol)**

ion formed: atom | deprotonation enthalpy (kcal/mol)
- [O-]CCC=CP: O | 371.7